## Binding of pairs of molecules (computed, isolated molecules, best geometry found, against the relaxed molecules far apart, machine-learned potential, ±0.4 kJ/mol)

pair: binding energy (kJ/mol) | closest contact
[NH4+] (ammonium) with CS(C)(=O)=O (dimethyl sulfone): 132.1 | H···O 1.87 Å
CCNC(C)=O with COC (dimethyl ether): 19.5 | H···O 2.47 Å
CC(C)[C@@H]1CO1 with Cc1ccccc1 (toluene): 21.3 | O···H 2.62 Å